Bonds broken and formed, computed (isolated molecules, 298.15 K, bond dissociation enthalpies in kcal/mol, machine-learned potential, ±0.6 kcal/mol)

O=C(Nc1ccncn1)c1ccccc1 + F -> Fc1ccncn1 + NC(=O)c1ccccc1; broken C-N in O=C(Nc1ccncn1)c1ccccc1 110.6, F-H in F 136.3; formed C-F in Fc1ccncn1 126.1, N-H in NC(=O)c1ccccc1 110.4; ΔH 246.9 - 236.5 = 10.4 kcal/mol